**Computed molecules in contact (gas phase, best geometry found, against the relaxed molecules far apart, ±0.1 kcal/mol)**

| pair | energy gained on contact (kcal/mol) | closest contact |
| --- | --- | --- |
| C[C@@H](N)CC#N with CNC (dimethylamine) | 4.3 | H···H 2.26 Å |
| O=C/C=C/C[SiH3] with CC=O (acetaldehyde) | 5.3 | H···O 2.39 Å |
| CC(=O)CF with C=O (formaldehyde) | 4.4 | H···O 2.41 Å |
| OC=O with Fc1ccccc1 (fluorobenzene) | 5.4 | H···F 1.91 Å |

24
C[C@@H](N)CC#N and CNC, energy gained on contact 4.3 kcal/mol
C -1.8072 -2.5263 0.2059
C -0.9372 -1.2787 0.1550
N 0.3593 -1.4285 0.8207
C -0.6580 -0.8380 -1.2858
C -1.8912 -0.5384 -2.0090
N -2.8861 -0.3066 -2.5508
H -1.3073 -3.3563 -0.2976
H -2.7679 -2.3606 -0.2806
H -1.9931 -2.8175 1.2391
H -1.4577 -0.4617 0.6584
H 0.2151 -1.6770 1.7916
H 0.8654 -2.2036 0.4063
H -0.1332 -1.6356 -1.8172
H -0.0169 0.0451 -1.2861
C 0.2803 2.3791 0.6400
N 1.3011 1.5439 0.0316
C 2.6221 2.1313 0.1684
H -0.6914 1.8924 0.5644
H 0.2189 3.3267 0.1046
H 0.4729 2.6044 1.6979
H 1.2848 0.6301 0.4717
H 3.3711 1.4491 -0.2287
H 2.8858 2.3712 1.2076
H 2.6705 3.0557 -0.4074

21
O=C/C=C/C[SiH3] and CC=O, energy gained on contact 5.3 kcal/mol
O -0.2170 1.2027 1.5301
C -0.0898 0.3821 0.6422
C -0.2837 0.6773 -0.7753
C -0.1193 -0.2911 -1.6877
C -0.2430 -0.1212 -3.1591
Si 1.4544 -0.0165 -3.9721
H 0.1833 -0.6598 0.8840
H -0.5648 1.6877 -1.0455
H 0.1666 -1.2771 -1.3309
H -0.7977 0.7862 -3.4018
H -0.7716 -0.9686 -3.6005
H 2.1484 1.1936 -3.4953
H 1.2994 0.0440 -5.4380
H 2.2480 -1.2073 -3.6120
C -1.1962 0.0025 4.3108
C 0.0956 -0.4799 3.7319
O 0.2219 -1.5120 3.1130
H -1.3797 1.0206 3.9715
H -1.1126 0.0235 5.3988
H -2.0131 -0.6499 4.0167
H 0.9710 0.1633 3.9195

14
CC(=O)CF and C=O, energy gained on contact 4.4 kcal/mol
C -0.5546 -0.0266 2.0072
C 0.2304 0.0829 0.7367
O 0.5038 1.1395 0.2084
C 0.6900 -1.1971 0.0724
F 0.3836 -2.3040 0.8414
H -1.4520 -0.6197 1.8323
H -0.8144 0.9664 2.3578
H 0.0288 -0.5594 2.7573
H 0.1984 -1.2879 -0.8961
H 1.7687 -1.1560 -0.0716
C -0.2412 1.2522 -2.4585
O -0.6248 0.1265 -2.6656
H 0.7932 1.5578 -2.6655
H -0.9098 2.0252 -2.0564